Bond dissociation enthalpy by substituent, computed (isolated molecules, 298.15 K, ±0.4 kcal/mol)

substituent          molecule          product                    bond dissociation enthalpy (kcal/mol)
amino                CSCCCN            CS[CH]CCN + [H]            92.1
H                    CCCSC             CC[CH]SC + [H]             92.8
fluoro               CSCCCF            CS[CH]CCF + [H]            92.9
methylsulfonyl       CSCCCS(C)(=O)=O   CS[CH]CCS(C)(=O)=O + [H]   93.1
dimethoxyphosphoryl  COP(=O)(CCCSC)OC  COP(=O)(CC[CH]SC)OC + [H]  93.2